Reaction energies (computed, isolated molecules, 298.15 K, machine-learned potential, ±2 kJ/mol)

reaction                                                      ΔH (kJ/mol)
CN=CCOCCl + water (O) -> O=CCOCCl + methylamine (CN)          24.4
O=C(O)COCCl + water (O) -> O=CCOCCl + hydrogen peroxide (OO)  370.3
formaldehyde (C=O) + CCOCCl -> O=CCOCCl + methane (C)         -28.4
COC(O)COCCl -> O=CCOCCl + methanol (CO)                       57.9
N#CC(O)COCCl -> O=CCOCCl + hydrogen cyanide (C#N)             63.0
ON=CCOCCl + water (O) -> O=CCOCCl + hydroxylamine (NO)        57.6
acetaldehyde (CC=O) + COCCl -> O=CCOCCl + methane (C)         -7.0
O=CCOCO + hydrogen chloride (Cl) -> O=CCOCCl + water (O)      -0.1